# Computed vibrations (gas phase, harmonic)

## FC[C@H](F)Cc1ccc(Cl)cc1, C9H9ClF2

Frequencies (harmonic, cm-1): 38, 51, 64, 124, 166, 213, 274, 301, 326, 378, 411, 417, 448, 530, 642, 650, 684, 733, 820, 844, 846, 862, 953, 960, 970, 986, 1037, 1064, 1115, 1120, 1130, 1154, 1198, 1201, 1232, 1292, 1311, 1320, 1338, 1389, 1404, 1429, 1440, 1499, 1501, 1532, 1621, 1648, 3047, 3069, 3073, 3126, 3132, 3174, 3184, 3212, 3214
Zero-point energy: 101.4 kcal/mol
Entropy at 298.15 K (vibrations below 60 cm^-1 counted as 60): 442.5 J/(mol K)
Rotational constants (GHz): 2.075, 0.348, 0.319

## FC[C@H](F)Cc1ccncc1, C8H9F2N

Frequencies (harmonic, cm-1): 38, 55, 95, 132, 213, 266, 331, 353, 384, 400, 523, 604, 652, 678, 756, 811, 850, 863, 891, 955, 964, 983, 1006, 1009, 1063, 1092, 1107, 1126, 1155, 1196, 1237, 1246, 1271, 1294, 1321, 1369, 1391, 1406, 1429, 1447, 1499, 1501, 1532, 1611, 1649, 3046, 3071, 3073, 3130, 3132, 3171, 3174, 3188, 3195
Zero-point energy: 100.0 kcal/mol
Entropy at 298.15 K (vibrations below 60 cm^-1 counted as 60): 412.7 J/(mol K)
Rotational constants (GHz): 2.270, 0.655, 0.560

## FC[C@H](F)Cl, C2H3ClF2

Frequencies (harmonic, cm-1): 130, 222, 338, 421, 476, 832, 921, 1082, 1129, 1152, 1263, 1291, 1384, 1438, 1501, 3083, 3130, 3153
Zero-point energy: 32.8 kcal/mol
Entropy at 298.15 K (vibrations below 60 cm^-1 counted as 60): 312.4 J/(mol K)
Rotational constants (GHz): 7.746, 2.396, 1.928

## FCC[C@H](F)CCl, C4H7ClF2

Frequencies (harmonic, cm-1): 50, 110, 120, 202, 232, 360, 379, 456, 559, 784, 813, 855, 957, 995, 1083, 1089, 1120, 1155, 1193, 1261, 1288, 1301, 1359, 1383, 1429, 1441, 1468, 1498, 1526, 3050, 3074, 3091, 3098, 3114, 3133, 3165
Zero-point energy: 68.9 kcal/mol
Entropy at 298.15 K (vibrations below 60 cm^-1 counted as 60): 372.3 J/(mol K)
Rotational constants (GHz): 3.139, 1.143, 0.933

## FCCC(F)F, C3H5F3

Frequencies (harmonic, cm-1): 72, 128, 224, 360, 460, 532, 578, 819, 921, 1013, 1096, 1129, 1141, 1161, 1255, 1285, 1361, 1406, 1432, 1451, 1474, 1528, 3068, 3078, 3115, 3129, 3138
Zero-point energy: 52.0 kcal/mol
Entropy at 298.15 K (vibrations below 60 cm^-1 counted as 60): 332.2 J/(mol K)
Rotational constants (GHz): 6.622, 2.030, 1.863

## FCC[C@H](F)[SiH3], C3H8F2Si

Frequencies (harmonic, cm-1): 64, 118, 136, 172, 236, 285, 407, 488, 600, 636, 751, 858, 921, 942, 958, 959, 983, 1079, 1094, 1136, 1221, 1260, 1309, 1352, 1405, 1425, 1462, 1523, 2254, 2264, 2278, 3042, 3058, 3071, 3094, 3130
Zero-point energy: 65.7 kcal/mol
Entropy at 298.15 K (vibrations below 60 cm^-1 counted as 60): 367.6 J/(mol K)
Rotational constants (GHz): 5.255, 1.384, 1.263